## Isomers, computed (isolated molecules, 298.15 K)

### C15H14F3NO3 (±0.3 kcal/mol)

isomer: ΔH relative to the lowest isomer listed (kcal/mol)
C#CO[C@H]1C[C@@](F)(C(F)(F)OC(=O)c2ccccc2)CCN1: 4.4
C#CO[C@H]1C[C@](F)(C(F)(F)OC(=O)c2ccccc2)CCN1: 0.0

### C6H5ClF3NO3 (±0.2 kcal/mol)

O=C1NC(=O)[C@H](OC(F)(F)F)[C@H]1CCl: 0.0
O=C1NC(=O)[C@@H](CCl)[C@H]1OC(F)(F)F: 1.8

### C6H7F3O2 (±0.2 kcal/mol)

C=CCO/C=C\OC(F)(F)F: 0.0
C=CCO/C=C/OC(F)(F)F: 0.0

### C10H18N2O2 (±0.6 kcal/mol)

O=[N+]([O-])[C@H]1C[C@H]2CCCC[C@@H]2CCN1: 63.0
COC(=O)N1CC[C@H]2CNCC[C@@H]2C1: 0.0
C1CNC[C@H]2N[C@H]3OCOC[C@H]3[C@H]2C1: 31.2

### C14H15ClO (±0.3 kcal/mol)

COc1ccc([C@@H]2C=C[C@@H](CCl)C=C2)cc1: 0.0
COc1ccc([C@@H]2C=C[C@H](CCl)C=C2)cc1: 0.0

### C15H18Si (±0.7 kcal/mol)

Cc1ccc([SiH2]CCc2ccccc2)cc1: 24.2
C[Si](C)(C)c1cccc(-c2ccccc2)c1: 0.0
C[Si](C)(C)c1ccc(-c2ccccc2)cc1: 0.0

### C12H17NO (±0.6 kcal/mol)

CC(=O)N[C@H](C)CCc1ccccc1: 1.5
C[C@H](CCCc1ccccc1)C(N)=O: 0.0
CC(=O)NC[C@H](C)Cc1ccccc1: 1.8

### C18H25N3OS (±1 kcal/mol)

O=C(Nc1cc2c(cn1)CCCCCC2)N[C@H]1C[C@H]2CC[C@H]2S1: 0.0
O=C(Cc1cccnn1)[C@]12CCC[C@H]3CNCC[C@@]31CCSC2: 37.5
CSCc1[nH]cnc1CCc1ccc(/C=N/OC(C)(C)C)cc1: 35.0
C#CCN(C)[C@]1(C#N)[C@H]2C[C@H]2SC[C@@]1(C=C)O[C@H]1CCCCN1: 122.6